Computed conformers (isolated molecules, atoms numbered as in the SMILES, hydrogens last, machine-learned potential, ±0.4 kJ/mol)

COCC[C@@H](C)OC(=O)CB(O)O:

conformer,shape,relative energy (kJ/mol)
1,C1-O2-C3-C4 179°; O2-C3-C4-C5 74°; C3-C4-C5-C6 179°; C4-C5-O7-C8 93°; C5-O7-C8-O9 8°; hydrogen bond O12-H···O9 1.89 Å,0.0
2,C1-O2-C3-C4 178°; O2-C3-C4-C5 -59°; C3-C4-C5-C6 180°; C4-C5-O7-C8 155°; C5-O7-C8-O9 1°; hydrogen bond O12-H···O9 1.92 Å,1.0
3,C1-O2-C3-C4 176°; O2-C3-C4-C5 -63°; C3-C4-C5-C6 177°; C4-C5-O7-C8 158°; C5-O7-C8-O9 -4°,22.5
4,C1-O2-C3-C4 175°; O2-C3-C4-C5 -65°; C3-C4-C5-C6 177°; C4-C5-O7-C8 153°; C5-O7-C8-O9 4°,30.6

COCC[C@@H](C)OC(=O)CC(=O)OC:

conformer,shape,relative energy (kJ/mol)
1,C1-O2-C3-C4 -178°; O2-C3-C4-C5 -178°; C3-C4-C5-C6 177°; C4-C5-O7-C8 151°; C5-O7-C8-O9 2°,0.0
2,C1-O2-C3-C4 68°; O2-C3-C4-C5 65°; C3-C4-C5-C6 171°; C4-C5-O7-C8 154°; C5-O7-C8-O9 6°,0.7
3,C1-O2-C3-C4 -180°; O2-C3-C4-C5 56°; C3-C4-C5-C6 60°; C4-C5-O7-C8 154°; C5-O7-C8-O9 2°,1.8
4,C1-O2-C3-C4 -180°; O2-C3-C4-C5 -178°; C3-C4-C5-C6 176°; C4-C5-O7-C8 155°; C5-O7-C8-O9 -1°,2.0
5,C1-O2-C3-C4 65°; O2-C3-C4-C5 50°; C3-C4-C5-C6 65°; C4-C5-O7-C8 83°; C5-O7-C8-O9 -5°,2.8

COCC[C@@H](C)OC(=O)CC(F)F:

conformer,shape,relative energy (kJ/mol)
1,C1-O2-C3-C4 177°; O2-C3-C4-C5 -62°; C3-C4-C5-C6 177°; C4-C5-O7-C8 155°; C5-O7-C8-O9 0°,0.0
2,C1-O2-C3-C4 179°; O2-C3-C4-C5 -62°; C3-C4-C5-C6 177°; C4-C5-O7-C8 157°; C5-O7-C8-O9 1°,0.4
3,C1-O2-C3-C4 179°; O2-C3-C4-C5 55°; C3-C4-C5-C6 57°; C4-C5-O7-C8 83°; C5-O7-C8-O9 1°,5.5
4,C1-O2-C3-C4 -180°; O2-C3-C4-C5 78°; C3-C4-C5-C6 -57°; C4-C5-O7-C8 82°; C5-O7-C8-O9 0°,7.2
5,C1-O2-C3-C4 -180°; O2-C3-C4-C5 175°; C3-C4-C5-C6 65°; C4-C5-O7-C8 156°; C5-O7-C8-O9 -1°,8.5

COCC[C@@H](C)OC(=O)CCCO:

conformer,shape,relative energy (kJ/mol)
1,C1-O2-C3-C4 -180°; O2-C3-C4-C5 65°; C3-C4-C5-C6 159°; C4-C5-O7-C8 156°; C5-O7-C8-O9 -1°; hydrogen bond O13-H···O2 2.00 Å,0.0
2,C1-O2-C3-C4 176°; O2-C3-C4-C5 -80°; C3-C4-C5-C6 -65°; C4-C5-O7-C8 75°; C5-O7-C8-O9 8°; hydrogen bond O13-H···O2 1.94 Å,3.9
3,C1-O2-C3-C4 178°; O2-C3-C4-C5 -62°; C3-C4-C5-C6 178°; C4-C5-O7-C8 155°; C5-O7-C8-O9 1°,14.0
4,C1-O2-C3-C4 -179°; O2-C3-C4-C5 80°; C3-C4-C5-C6 -58°; C4-C5-O7-C8 154°; C5-O7-C8-O9 -1°,14.6
5,C1-O2-C3-C4 -69°; O2-C3-C4-C5 -54°; C3-C4-C5-C6 179°; C4-C5-O7-C8 155°; C5-O7-C8-O9 1°,16.5

COCC[C@@H](C)OC(=O)CCc1ccccc1:

conformer,shape,relative energy (kJ/mol)
1,C1-O2-C3-C4 179°; O2-C3-C4-C5 -177°; C3-C4-C5-C6 176°; C4-C5-O7-C8 96°; C5-O7-C8-O9 1°,0.0
2,C1-O2-C3-C4 178°; O2-C3-C4-C5 -62°; C3-C4-C5-C6 178°; C4-C5-O7-C8 156°; C5-O7-C8-O9 0°,0.8
3,C1-O2-C3-C4 74°; O2-C3-C4-C5 178°; C3-C4-C5-C6 177°; C4-C5-O7-C8 152°; C5-O7-C8-O9 3°,4.6
4,C1-O2-C3-C4 179°; O2-C3-C4-C5 -62°; C3-C4-C5-C6 90°; C4-C5-O7-C8 79°; C5-O7-C8-O9 -2°,8.7
5,C1-O2-C3-C4 178°; O2-C3-C4-C5 57°; C3-C4-C5-C6 61°; C4-C5-O7-C8 156°; C5-O7-C8-O9 -1°,9.7